## Conformers, calculated (gas phase, atoms numbered as in the SMILES, hydrogens last, ±0.4 kJ/mol)

### O/C(=C/CCl)CCF

conformer: shape | relative energy (kJ/mol)
1: H9-O1-C2-C3 -3°; C2-C3-C4-Cl5 103°; O1-C2-C6-C7 -77°; C2-C6-C7-F8 -67° | 0.0
2: H9-O1-C2-C3 -163°; C2-C3-C4-Cl5 -81°; O1-C2-C6-C7 -63°; C2-C6-C7-F8 66° | 0.6
3: H9-O1-C2-C3 -1°; C2-C3-C4-Cl5 -92°; O1-C2-C6-C7 -74°; C2-C6-C7-F8 178° | 2.7
4: H9-O1-C2-C3 166°; C2-C3-C4-Cl5 -95°; O1-C2-C6-C7 62°; C2-C6-C7-F8 -65° | 3.2
5: H9-O1-C2-C3 -2°; C2-C3-C4-Cl5 106°; O1-C2-C6-C7 -94°; C2-C6-C7-F8 60° | 9.4

### C[S@](=O)[C@H]1C=CCC[C@H]1C(=O)O

1: C1-S2-C4-C5 -49°; C8-C9-C10-O11 17°; C9-C10-O12-H24 -13°; hydrogen bond O12-H···O3 1.69 Å | 0.0
2: C1-S2-C4-C5 70°; C8-C9-C10-O11 -6°; C9-C10-O12-H24 179° | 2.7
3: C1-S2-C4-C5 79°; C8-C9-C10-O11 150°; C9-C10-O12-H24 -177° | 3.5
4: C1-S2-C4-C5 -75°; C8-C9-C10-O11 21°; C9-C10-O12-H24 -171° | 6.4
5: C1-S2-C4-C5 34°; C8-C9-C10-O11 -130°; C9-C10-O12-H24 13°; hydrogen bond O12-H···O3 1.87 Å | 9.5